**Electron affinities of radicals (computed, gas phase, 298.15 K, ±0.5 kcal/mol)**

| radical | anion | electron affinity (kcal/mol) |
| --- | --- | --- |
| COC(C)(C)C[NH] | COC(C)(C)C[NH-] | 19.5 |
| CCCNC(=O)[C](N)OC | CCCNC(=O)[C-](N)OC | 20.5 |
| N[C](F)C(=O)OCc1ccccc1 | N[C-](F)C(=O)OCc1ccccc1 | 30.9 |
| CC(C)([NH])C#N | CC(C)([NH-])C#N | 38.7 |
| CCCNC(=O)C([NH])OC | CCCNC(=O)C([NH-])OC | 41.4 |
| CCCNS(=O)(=O)[CH]CN | CCCNS(=O)(=O)[CH-]CN | 50.6 |
| [O]CCCCCc1ccncc1 | [O-]CCCCCc1ccncc1 | 53.4 |
| FC(F)(F)CC=C[S] | FC(F)(F)CC=C[S-] | 59.5 |
| CCC[N]C(=O)C(N)OC | CCC[N-]C(=O)C(N)OC | 68.0 |
| CCC[N]S(=O)(=O)CCN | CCC[N-]S(=O)(=O)CCN | 70.2 |
| [C]#CCCC(=O)OOC(C)=O | [C-]#CCCC(=O)OOC(C)=O | 78.7 |
| Cc1ccc2c(c1)[N]N=N2 | Cc1ccc2nn[n-]c2c1 | 79.7 |
| [NH]C(=O)c1ccnc(Cl)c1 | [NH-]C(=O)c1ccnc(Cl)c1 | 82.3 |